**Calculated isomers of C6H11NO3 (gas phase, 298.15 K, ±0.8 kJ/mol)**

isomer: relative enthalpy (kJ/mol)
- CC(C)/C=N/OC(=O)CO: 0.0
- CC(C)/C=N\OC(=O)CO: 3.9